## Computed enthalpies of homolysis (gas phase, 298.15 K, some bonds left out, from a machine-learned potential, ±0.5 kcal/mol)

### CC(C)C(N)(O)CC=O

{"bond": "C-C", "radicals_formed": "CC(C)[C](N)O + [CH2]C=O", "enthalpy_of_homolysis_kcal_per_mol": 80.3}
{"bond": "C-C", "radicals_formed": "C[CH]C + N[C](O)CC=O", "enthalpy_of_homolysis_kcal_per_mol": 83.4}
{"bond": "C-C", "radicals_formed": "[CH2]C(N)(O)C(C)C + [CH]=O", "enthalpy_of_homolysis_kcal_per_mol": 86.1}
{"bond": "C-N", "radicals_formed": "CC(C)[C](O)CC=O + [NH2]", "enthalpy_of_homolysis_kcal_per_mol": 87.7}
{"bond": "C-C", "radicals_formed": "[CH3] + C[CH]C(N)(O)CC=O", "enthalpy_of_homolysis_kcal_per_mol": 88.5}
{"bond": "C-H", "radicals_formed": "CC(C)C(N)(O)C[C]=O + [H]", "enthalpy_of_homolysis_kcal_per_mol": 90.0}
{"bond": "C-H", "radicals_formed": "CC(C)C(N)(O)[CH]C=O + [H]", "enthalpy_of_homolysis_kcal_per_mol": 92.8}
{"bond": "C-O", "radicals_formed": "CC(C)[C](N)CC=O + [OH]", "enthalpy_of_homolysis_kcal_per_mol": 95.3}
{"bond": "C-H", "radicals_formed": "C[C](C)C(N)(O)CC=O + [H]", "enthalpy_of_homolysis_kcal_per_mol": 97.3}
{"bond": "C-H", "radicals_formed": "[CH2]C(C)C(N)(O)CC=O + [H]", "enthalpy_of_homolysis_kcal_per_mol": 101.1}
{"bond": "N-H", "radicals_formed": "CC(C)C([NH])(O)CC=O + [H]", "enthalpy_of_homolysis_kcal_per_mol": 102.7}
{"bond": "O-H", "radicals_formed": "CC(C)C(N)([O])CC=O + [H]", "enthalpy_of_homolysis_kcal_per_mol": 108.2}

### CC(C)C(N)(O)CS(C)(=O)=O

{"bond": "C-S", "radicals_formed": "CC(C)C(N)(O)C[S](=O)=O + [CH3]", "enthalpy_of_homolysis_kcal_per_mol": 72.7}
{"bond": "C-S", "radicals_formed": "[CH2]C(N)(O)C(C)C + C[S](=O)=O", "enthalpy_of_homolysis_kcal_per_mol": 74.2}
{"bond": "C-C", "radicals_formed": "C[CH]C + CS(=O)(=O)C[C](N)O", "enthalpy_of_homolysis_kcal_per_mol": 80.6}
{"bond": "C-N", "radicals_formed": "CC(C)[C](O)CS(C)(=O)=O + [NH2]", "enthalpy_of_homolysis_kcal_per_mol": 84.8}
{"bond": "C-C", "radicals_formed": "[CH3] + C[CH]C(N)(O)CS(C)(=O)=O", "enthalpy_of_homolysis_kcal_per_mol": 88.3}
{"bond": "C-C", "radicals_formed": "CC(C)[C](N)O + [CH2]S(C)(=O)=O", "enthalpy_of_homolysis_kcal_per_mol": 89.9}
{"bond": "C-O", "radicals_formed": "CC(C)[C](N)CS(C)(=O)=O + [OH]", "enthalpy_of_homolysis_kcal_per_mol": 93.5}
{"bond": "C-H", "radicals_formed": "C[C](C)C(N)(O)CS(C)(=O)=O + [H]", "enthalpy_of_homolysis_kcal_per_mol": 96.6}
{"bond": "C-H", "radicals_formed": "CC(C)C(N)(O)[CH]S(C)(=O)=O + [H]", "enthalpy_of_homolysis_kcal_per_mol": 100.6}
{"bond": "C-H", "radicals_formed": "[CH2]C(C)C(N)(O)CS(C)(=O)=O + [H]", "enthalpy_of_homolysis_kcal_per_mol": 100.9}
{"bond": "N-H", "radicals_formed": "CC(C)C([NH])(O)CS(C)(=O)=O + [H]", "enthalpy_of_homolysis_kcal_per_mol": 101.2}
{"bond": "O-H", "radicals_formed": "CC(C)C(N)([O])CS(C)(=O)=O + [H]", "enthalpy_of_homolysis_kcal_per_mol": 104.4}
{"bond": "C-H", "radicals_formed": "[CH2]S(=O)(=O)CC(N)(O)C(C)C + [H]", "enthalpy_of_homolysis_kcal_per_mol": 104.4}

### CC(C)C(N)(O)Cc1ccc(C#N)cc1

{"bond": "C-C", "radicals_formed": "CC(C)[C](N)O + [CH2]c1ccc(C#N)cc1", "enthalpy_of_homolysis_kcal_per_mol": 73.1}
{"bond": "C-C", "radicals_formed": "C[CH]C + N#Cc1ccc(C[C](N)O)cc1", "enthalpy_of_homolysis_kcal_per_mol": 83.3}
{"bond": "C-N", "radicals_formed": "CC(C)[C](O)Cc1ccc(C#N)cc1 + [NH2]", "enthalpy_of_homolysis_kcal_per_mol": 87.9}
{"bond": "C-C", "radicals_formed": "[CH3] + C[CH]C(N)(O)Cc1ccc(C#N)cc1", "enthalpy_of_homolysis_kcal_per_mol": 88.3}
{"bond": "C-H", "radicals_formed": "CC(C)C(N)(O)[CH]c1ccc(C#N)cc1 + [H]", "enthalpy_of_homolysis_kcal_per_mol": 90.6}
{"bond": "C-O", "radicals_formed": "CC(C)[C](N)Cc1ccc(C#N)cc1 + [OH]", "enthalpy_of_homolysis_kcal_per_mol": 94.0}
{"bond": "C-H", "radicals_formed": "C[C](C)C(N)(O)Cc1ccc(C#N)cc1 + [H]", "enthalpy_of_homolysis_kcal_per_mol": 97.4}
{"bond": "C-H", "radicals_formed": "[CH2]C(C)C(N)(O)Cc1ccc(C#N)cc1 + [H]", "enthalpy_of_homolysis_kcal_per_mol": 100.7}
{"bond": "N-H", "radicals_formed": "CC(C)C([NH])(O)Cc1ccc(C#N)cc1 + [H]", "enthalpy_of_homolysis_kcal_per_mol": 102.7}
{"bond": "O-H", "radicals_formed": "CC(C)C(N)([O])Cc1ccc(C#N)cc1 + [H]", "enthalpy_of_homolysis_kcal_per_mol": 104.1}
{"bond": "C-C", "radicals_formed": "[CH2]C(N)(O)C(C)C + N#Cc1cc[c]cc1", "enthalpy_of_homolysis_kcal_per_mol": 104.7}
{"bond": "C-H", "radicals_formed": "CC(C)C(N)(O)Cc1[c]cc(C#N)cc1 + [H]", "enthalpy_of_homolysis_kcal_per_mol": 112.9}
{"bond": "C-H", "radicals_formed": "CC(C)C(N)(O)Cc1c[c]c(C#N)cc1 + [H]", "enthalpy_of_homolysis_kcal_per_mol": 113.8}
{"bond": "C-C", "radicals_formed": "CC(C)C(N)(O)Cc1cc[c]cc1 + [C]#N", "enthalpy_of_homolysis_kcal_per_mol": 134.1}

### CC(C)CC(N)(O)CO

{"bond": "C-C", "radicals_formed": "CC(C)C[C](N)O + [CH2]O", "enthalpy_of_homolysis_kcal_per_mol": 84.0}
{"bond": "C-C", "radicals_formed": "[CH2]C(C)C + N[C](O)CO", "enthalpy_of_homolysis_kcal_per_mol": 85.5}
{"bond": "C-N", "radicals_formed": "CC(C)C[C](O)CO + [NH2]", "enthalpy_of_homolysis_kcal_per_mol": 86.4}
{"bond": "C-C", "radicals_formed": "[CH3] + C[CH]CC(N)(O)CO", "enthalpy_of_homolysis_kcal_per_mol": 86.6}
{"bond": "C-C", "radicals_formed": "C[CH]C + [CH2]C(N)(O)CO", "enthalpy_of_homolysis_kcal_per_mol": 87.0}
{"bond": "C-H", "radicals_formed": "CC(C)CC(N)(O)[CH]O + [H]", "enthalpy_of_homolysis_kcal_per_mol": 94.8}
{"bond": "C-O", "radicals_formed": "CC(C)C[C](N)CO + [OH]", "enthalpy_of_homolysis_kcal_per_mol": 94.9}
{"bond": "C-H", "radicals_formed": "C[C](C)CC(N)(O)CO + [H]", "enthalpy_of_homolysis_kcal_per_mol": 95.3}
{"bond": "C-O", "radicals_formed": "[CH2]C(N)(O)CC(C)C + [OH]", "enthalpy_of_homolysis_kcal_per_mol": 97.8}
{"bond": "C-H", "radicals_formed": "CC(C)[CH]C(N)(O)CO + [H]", "enthalpy_of_homolysis_kcal_per_mol": 99.3}
{"bond": "C-H", "radicals_formed": "[CH2]C(C)CC(N)(O)CO + [H]", "enthalpy_of_homolysis_kcal_per_mol": 100.9}
{"bond": "N-H", "radicals_formed": "CC(C)CC([NH])(O)CO + [H]", "enthalpy_of_homolysis_kcal_per_mol": 102.2}
{"bond": "O-H", "radicals_formed": "CC(C)CC(N)([O])CO + [H]", "enthalpy_of_homolysis_kcal_per_mol": 105.5}
{"bond": "O-H", "radicals_formed": "CC(C)CC(N)(O)C[O] + [H]", "enthalpy_of_homolysis_kcal_per_mol": 105.7}

### CC(C)CC(N)(O)P(C)C

{"bond": "C-P", "radicals_formed": "CC(C)C[C](N)O + C[P]C", "enthalpy_of_homolysis_kcal_per_mol": 63.9}
{"bond": "C-P", "radicals_formed": "C[P]C(N)(O)CC(C)C + [CH3]", "enthalpy_of_homolysis_kcal_per_mol": 75.5}
{"bond": "C-C", "radicals_formed": "[CH2]C(C)C + CP(C)[C](N)O", "enthalpy_of_homolysis_kcal_per_mol": 79.6}
{"bond": "C-N", "radicals_formed": "CC(C)C[C](O)P(C)C + [NH2]", "enthalpy_of_homolysis_kcal_per_mol": 80.2}
{"bond": "C-C", "radicals_formed": "C[CH]C + [CH2]C(N)(O)P(C)C", "enthalpy_of_homolysis_kcal_per_mol": 84.1}
{"bond": "C-C", "radicals_formed": "[CH3] + C[CH]CC(N)(O)P(C)C", "enthalpy_of_homolysis_kcal_per_mol": 86.4}
{"bond": "C-O", "radicals_formed": "CC(C)C[C](N)P(C)C + [OH]", "enthalpy_of_homolysis_kcal_per_mol": 88.0}
{"bond": "C-H", "radicals_formed": "C[C](C)CC(N)(O)P(C)C + [H]", "enthalpy_of_homolysis_kcal_per_mol": 94.9}
{"bond": "C-H", "radicals_formed": "CC(C)[CH]C(N)(O)P(C)C + [H]", "enthalpy_of_homolysis_kcal_per_mol": 95.5}
{"bond": "C-H", "radicals_formed": "[CH2]P(C)C(N)(O)CC(C)C + [H]", "enthalpy_of_homolysis_kcal_per_mol": 96.8}
{"bond": "N-H", "radicals_formed": "CC(C)CC([NH])(O)P(C)C + [H]", "enthalpy_of_homolysis_kcal_per_mol": 96.9}
{"bond": "C-H", "radicals_formed": "[CH2]C(C)CC(N)(O)P(C)C + [H]", "enthalpy_of_homolysis_kcal_per_mol": 101.8}

### CC(C)CC(N)O

{"bond": "C-C", "radicals_formed": "[CH2]C(C)C + N[CH]O", "enthalpy_of_homolysis_kcal_per_mol": 86.2}
{"bond": "C-C", "radicals_formed": "[CH3] + C[CH]CC(N)O", "enthalpy_of_homolysis_kcal_per_mol": 87.5}
{"bond": "C-C", "radicals_formed": "C[CH]C + [CH2]C(N)O", "enthalpy_of_homolysis_kcal_per_mol": 87.9}
{"bond": "C-N", "radicals_formed": "CC(C)C[CH]O + [NH2]", "enthalpy_of_homolysis_kcal_per_mol": 88.1}
{"bond": "C-H", "radicals_formed": "CC(C)C[C](N)O + [H]", "enthalpy_of_homolysis_kcal_per_mol": 93.7}
{"bond": "C-O", "radicals_formed": "CC(C)C[CH]N + [OH]", "enthalpy_of_homolysis_kcal_per_mol": 93.8}
{"bond": "C-H", "radicals_formed": "C[C](C)CC(N)O + [H]", "enthalpy_of_homolysis_kcal_per_mol": 95.9}
{"bond": "C-H", "radicals_formed": "CC(C)[CH]C(N)O + [H]", "enthalpy_of_homolysis_kcal_per_mol": 99.6}
{"bond": "N-H", "radicals_formed": "CC(C)CC([NH])O + [H]", "enthalpy_of_homolysis_kcal_per_mol": 101.7}
{"bond": "C-H", "radicals_formed": "[CH2]C(C)CC(N)O + [H]", "enthalpy_of_homolysis_kcal_per_mol": 101.7}
{"bond": "O-H", "radicals_formed": "CC(C)CC(N)[O] + [H]", "enthalpy_of_homolysis_kcal_per_mol": 105.5}

### CC(N)(N)O

{"bond": "C-C", "radicals_formed": "[CH3] + N[C](N)O", "enthalpy_of_homolysis_kcal_per_mol": 87.5}
{"bond": "C-N", "radicals_formed": "C[C](N)O + [NH2]", "enthalpy_of_homolysis_kcal_per_mol": 89.9}
{"bond": "C-O", "radicals_formed": "C[C](N)N + [OH]", "enthalpy_of_homolysis_kcal_per_mol": 98.4}
{"bond": "C-H", "radicals_formed": "[CH2]C(N)(N)O + [H]", "enthalpy_of_homolysis_kcal_per_mol": 102.8}
{"bond": "N-H", "radicals_formed": "CC([NH])(N)O + [H]", "enthalpy_of_homolysis_kcal_per_mol": 103.4}
{"bond": "O-H", "radicals_formed": "CC(N)(N)[O] + [H]", "enthalpy_of_homolysis_kcal_per_mol": 106.9}

### CC(N)(O)B(O)O

{"bond": "C-C", "radicals_formed": "[CH3] + N[C](O)B(O)O", "enthalpy_of_homolysis_kcal_per_mol": 73.1}
{"bond": "C-N", "radicals_formed": "C[C](O)B(O)O + [NH2]", "enthalpy_of_homolysis_kcal_per_mol": 75.8}
{"bond": "C-O", "radicals_formed": "C[C](N)B(O)O + [OH]", "enthalpy_of_homolysis_kcal_per_mol": 82.0}
{"bond": "C-B", "radicals_formed": "C[C](N)O + O[B]O", "enthalpy_of_homolysis_kcal_per_mol": 95.4}
{"bond": "N-H", "radicals_formed": "CC([NH])(O)B(O)O + [H]", "enthalpy_of_homolysis_kcal_per_mol": 97.9}
{"bond": "C-H", "radicals_formed": "[CH2]C(N)(O)B(O)O + [H]", "enthalpy_of_homolysis_kcal_per_mol": 100.7}
{"bond": "O-H", "radicals_formed": "CC(N)([O])B(O)O + [H]", "enthalpy_of_homolysis_kcal_per_mol": 102.4}
{"bond": "O-H", "radicals_formed": "CC(N)(O)B([O])O + [H]", "enthalpy_of_homolysis_kcal_per_mol": 104.1}
{"bond": "B-O", "radicals_formed": "CC(N)(O)[B]O + [OH]", "enthalpy_of_homolysis_kcal_per_mol": 150.9}